Molecules relaxed and distorted, computed positions (Å). Atoms in the order of the SMILES, hydrogens last

C=C(C)C(=O)C(=O)c1ccncc1

3.486 eV higher:
| atom | x (Å) | y (Å) | z (Å) |
| --- | --- | --- | --- |
| C1 | -0.060 | -2.376 | -1.406 |
| C2 | -1.010 | -1.565 | -1.580 |
| C3 | -1.988 | -1.376 | -2.687 |
| C4 | -1.234 | -0.505 | -0.456 |
| O5 | -2.006 | 0.418 | -0.459 |
| C6 | -0.401 | -0.558 | 0.803 |
| O7 | -0.525 | -1.482 | 1.644 |
| C8 | 0.421 | 0.712 | 1.207 |
| C9 | 0.536 | 1.834 | 0.430 |
| C10 | 1.344 | 2.749 | 0.723 |
| N11 | 2.024 | 2.870 | 1.962 |
| C12 | 1.991 | 1.594 | 2.730 |
| C13 | 1.195 | 0.626 | 2.278 |
| H14 | 0.199 | -3.215 | -2.112 |
| H15 | 0.609 | -2.547 | -0.389 |
| H16 | -1.589 | -2.134 | -3.419 |
| H17 | -1.775 | -0.527 | -3.168 |
| H18 | -2.937 | -1.547 | -2.419 |
| H19 | 0.047 | 1.892 | -0.477 |
| H20 | 1.431 | 3.680 | 0.282 |
| H21 | 2.495 | 1.743 | 3.597 |
| H22 | 1.067 | -0.229 | 3.122 |

Relaxed:
| atom | x (Å) | y (Å) | z (Å) |
| --- | --- | --- | --- |
| C1 | -0.029 | -2.434 | -1.355 |
| C2 | -0.993 | -1.516 | -1.501 |
| C3 | -1.892 | -1.431 | -2.694 |
| C4 | -1.201 | -0.480 | -0.468 |
| O5 | -2.015 | 0.415 | -0.596 |
| C6 | -0.402 | -0.528 | 0.836 |
| O7 | -0.505 | -1.497 | 1.557 |
| C8 | 0.431 | 0.652 | 1.202 |
| C9 | 0.551 | 1.777 | 0.390 |
| C10 | 1.387 | 2.807 | 0.809 |
| N11 | 2.086 | 2.781 | 1.945 |
| C12 | 1.960 | 1.694 | 2.715 |
| C13 | 1.154 | 0.612 | 2.392 |
| H14 | 0.148 | -3.175 | -2.123 |
| H15 | 0.589 | -2.478 | -0.470 |
| H16 | -1.621 | -2.184 | -3.431 |
| H17 | -1.834 | -0.444 | -3.151 |
| H18 | -2.929 | -1.579 | -2.399 |
| H19 | 0.001 | 1.867 | -0.533 |
| H20 | 1.499 | 3.695 | 0.204 |
| H21 | 2.534 | 1.694 | 3.632 |
| H22 | 1.081 | -0.248 | 3.039 |

CO/C=C\C=C\CO

1.619 eV higher:
| atom | x (Å) | y (Å) | z (Å) |
| --- | --- | --- | --- |
| C1 | 1.631 | -1.593 | 2.714 |
| O2 | 0.999 | -1.136 | 1.642 |
| C3 | 1.444 | 0.128 | 1.178 |
| C4 | 0.804 | 0.825 | 0.098 |
| C5 | -0.306 | 0.334 | -0.456 |
| C6 | -1.013 | 1.090 | -1.496 |
| C7 | -2.199 | 0.607 | -2.030 |
| O8 | -2.114 | 0.333 | -3.437 |
| H9 | 1.240 | -2.507 | 3.072 |
| H10 | 2.701 | -1.678 | 2.606 |
| H11 | 1.490 | -0.955 | 3.646 |
| H12 | 2.398 | 0.429 | 1.601 |
| H13 | 1.426 | 1.646 | -0.169 |
| H14 | -0.862 | -0.562 | -0.080 |
| H15 | -0.506 | 1.993 | -1.836 |
| H16 | -3.057 | 1.431 | -2.037 |
| H17 | -2.656 | -0.235 | -1.536 |
| H18 | -1.358 | -0.256 | -3.555 |

Relaxed:
| atom | x (Å) | y (Å) | z (Å) |
| --- | --- | --- | --- |
| C1 | 1.644 | -1.573 | 2.776 |
| O2 | 0.976 | -1.086 | 1.623 |
| C3 | 1.469 | 0.087 | 1.157 |
| C4 | 0.862 | 0.780 | 0.184 |
| C5 | -0.378 | 0.375 | -0.446 |
| C6 | -0.980 | 1.063 | -1.428 |
| C7 | -2.255 | 0.627 | -2.067 |
| O8 | -2.099 | 0.387 | -3.464 |
| H9 | 1.214 | -2.543 | 3.001 |
| H10 | 2.713 | -1.685 | 2.587 |
| H11 | 1.492 | -0.903 | 3.623 |
| H12 | 2.394 | 0.427 | 1.610 |
| H13 | 1.338 | 1.694 | -0.141 |
| H14 | -0.838 | -0.537 | -0.082 |
| H15 | -0.528 | 1.972 | -1.811 |
| H16 | -3.014 | 1.405 | -1.998 |
| H17 | -2.638 | -0.262 | -1.559 |
| H18 | -1.369 | -0.227 | -3.566 |

CC(=O)CC(=O)OC(=O)CCCl

1.608 eV higher:
| atom | x (Å) | y (Å) | z (Å) |
| --- | --- | --- | --- |
| C1 | 0.279 | 1.117 | 2.712 |
| C2 | -0.195 | 0.005 | 1.799 |
| O3 | 0.434 | -1.018 | 1.389 |
| C4 | -1.711 | 0.225 | 1.307 |
| C5 | -2.155 | -0.663 | 0.293 |
| O6 | -3.232 | -1.288 | 0.289 |
| O7 | -1.295 | -0.948 | -0.825 |
| C8 | -0.269 | -0.200 | -1.148 |
| O9 | -0.161 | 1.067 | -0.860 |
| C10 | 0.829 | -0.942 | -1.977 |
| C11 | 1.892 | -0.048 | -2.479 |
| Cl12 | 3.073 | -1.010 | -3.432 |
| H13 | -0.365 | 1.307 | 3.589 |
| H14 | 1.263 | 0.690 | 3.189 |
| H15 | 0.534 | 1.928 | 2.119 |
| H16 | -2.345 | 0.113 | 2.167 |
| H17 | -1.774 | 1.265 | 1.064 |
| H18 | 0.243 | -1.442 | -2.810 |
| H19 | 1.177 | -1.631 | -1.361 |
| H20 | 1.437 | 0.787 | -3.087 |
| H21 | 2.444 | 0.409 | -1.604 |

Relaxed:
| atom | x (Å) | y (Å) | z (Å) |
| --- | --- | --- | --- |
| C1 | 0.317 | 1.070 | 2.725 |
| C2 | -0.227 | 0.021 | 1.799 |
| O3 | 0.412 | -0.951 | 1.463 |
| C4 | -1.643 | 0.262 | 1.309 |
| C5 | -2.129 | -0.678 | 0.237 |
| O6 | -3.173 | -1.251 | 0.286 |
| O7 | -1.308 | -0.937 | -0.846 |
| C8 | -0.256 | -0.138 | -1.189 |
| O9 | -0.175 | 1.025 | -0.904 |
| C10 | 0.742 | -0.917 | -1.989 |
| C11 | 1.867 | -0.030 | -2.472 |
| Cl12 | 3.032 | -0.990 | -3.419 |
| H13 | -0.405 | 1.310 | 3.505 |
| H14 | 1.249 | 0.730 | 3.163 |
| H15 | 0.491 | 1.980 | 2.148 |
| H16 | -2.327 | 0.144 | 2.149 |
| H17 | -1.724 | 1.289 | 0.956 |
| H18 | 0.228 | -1.398 | -2.820 |
| H19 | 1.117 | -1.716 | -1.347 |
| H20 | 1.503 | 0.764 | -3.115 |
| H21 | 2.409 | 0.409 | -1.642 |

C=CC/C=C\CC(=O)O

1.181 eV higher:
| atom | x (Å) | y (Å) | z (Å) |
| --- | --- | --- | --- |
| C1 | 1.349 | 0.496 | 1.551 |
| C2 | 0.841 | -0.647 | 1.823 |
| C3 | 0.419 | -1.615 | 0.830 |
| C4 | 0.782 | -1.399 | -0.604 |
| C5 | 0.051 | -0.552 | -1.425 |
| C6 | -1.176 | 0.123 | -0.992 |
| C7 | -1.063 | 1.678 | -1.113 |
| O8 | 0.012 | 2.254 | -1.510 |
| O9 | -2.178 | 2.266 | -0.697 |
| H10 | 1.499 | 0.911 | 0.543 |
| H11 | 1.642 | 1.215 | 2.329 |
| H12 | 0.696 | -0.984 | 2.917 |
| H13 | -0.669 | -1.914 | 0.903 |
| H14 | 0.960 | -2.612 | 1.103 |
| H15 | 1.687 | -1.749 | -0.935 |
| H16 | 0.473 | -0.345 | -2.371 |
| H17 | -1.446 | -0.098 | -0.069 |
| H18 | -2.016 | -0.165 | -1.732 |
| H19 | -1.988 | 3.223 | -0.743 |

Relaxed:
| atom | x (Å) | y (Å) | z (Å) |
| --- | --- | --- | --- |
| C1 | 1.358 | 0.526 | 1.561 |
| C2 | 0.850 | -0.675 | 1.832 |
| C3 | 0.430 | -1.706 | 0.815 |
| C4 | 0.788 | -1.367 | -0.603 |
| C5 | 0.094 | -0.556 | -1.403 |
| C6 | -1.161 | 0.155 | -1.010 |
| C7 | -1.008 | 1.653 | -1.069 |
| O8 | -0.033 | 2.255 | -1.432 |
| O9 | -2.135 | 2.274 | -0.662 |
| H10 | 1.523 | 0.861 | 0.545 |
| H11 | 1.621 | 1.202 | 2.361 |
| H12 | 0.699 | -0.961 | 2.867 |
| H13 | -0.648 | -1.866 | 0.912 |
| H14 | 0.887 | -2.660 | 1.084 |
| H15 | 1.705 | -1.797 | -0.989 |
| H16 | 0.462 | -0.361 | -2.402 |
| H17 | -1.482 | -0.098 | -0.001 |
| H18 | -1.990 | -0.102 | -1.674 |
| H19 | -1.963 | 3.220 | -0.733 |

CC(=O)NCC(=O)C(=O)Cc1ccc(N)cc1

0.753 eV higher:
| atom | x (Å) | y (Å) | z (Å) |
| --- | --- | --- | --- |
| C1 | -0.222 | 2.126 | 1.391 |
| C2 | 0.933 | 1.189 | 1.576 |
| O3 | 2.065 | 1.336 | 1.089 |
| N4 | 0.654 | 0.073 | 2.406 |
| C5 | 1.636 | -0.991 | 2.496 |
| C6 | 1.551 | -1.894 | 1.267 |
| O7 | 2.511 | -2.375 | 0.677 |
| C8 | 0.169 | -2.357 | 0.870 |
| O9 | -0.691 | -2.523 | 1.769 |
| C10 | -0.153 | -2.635 | -0.577 |
| C11 | -0.408 | -1.168 | -1.089 |
| C12 | -1.693 | -0.747 | -1.204 |
| C13 | -1.993 | 0.560 | -1.656 |
| C14 | -0.969 | 1.397 | -2.000 |
| N15 | -1.212 | 2.702 | -2.360 |
| C16 | 0.376 | 0.914 | -1.918 |
| C17 | 0.608 | -0.379 | -1.542 |
| H18 | 0.059 | 2.910 | 0.691 |
| H19 | -0.455 | 2.569 | 2.395 |
| H20 | -1.071 | 1.584 | 1.009 |
| H21 | -0.288 | -0.121 | 2.616 |
| H22 | 2.687 | -0.568 | 2.488 |
| H23 | 1.457 | -1.526 | 3.403 |
| H24 | 0.726 | -3.002 | -1.058 |
| H25 | -0.960 | -3.234 | -0.664 |
| H26 | -2.540 | -1.419 | -0.874 |
| H27 | -2.996 | 0.882 | -1.633 |
| H28 | -0.506 | 3.101 | -2.951 |
| H29 | -2.161 | 2.853 | -2.756 |
| H30 | 1.140 | 1.569 | -2.233 |
| H31 | 1.661 | -0.734 | -1.497 |

Relaxed:
| atom | x (Å) | y (Å) | z (Å) |
| --- | --- | --- | --- |
| C1 | -0.211 | 2.109 | 1.400 |
| C2 | 0.946 | 1.159 | 1.569 |
| O3 | 2.040 | 1.332 | 1.064 |
| N4 | 0.684 | 0.076 | 2.363 |
| C5 | 1.651 | -0.990 | 2.478 |
| C6 | 1.571 | -1.926 | 1.286 |
| O7 | 2.529 | -2.360 | 0.694 |
| C8 | 0.157 | -2.386 | 0.893 |
| O9 | -0.662 | -2.539 | 1.774 |
| C10 | -0.113 | -2.593 | -0.573 |
| C11 | -0.408 | -1.222 | -1.139 |
| C12 | -1.719 | -0.746 | -1.192 |
| C13 | -1.996 | 0.539 | -1.632 |
| C14 | -0.960 | 1.394 | -2.019 |
| N15 | -1.227 | 2.717 | -2.376 |
| C16 | 0.353 | 0.926 | -1.959 |
| C17 | 0.621 | -0.365 | -1.526 |
| H18 | 0.072 | 2.891 | 0.704 |
| H19 | -0.478 | 2.550 | 2.360 |
| H20 | -1.082 | 1.581 | 1.008 |
| H21 | -0.268 | -0.121 | 2.617 |
| H22 | 2.652 | -0.573 | 2.512 |
| H23 | 1.454 | -1.558 | 3.386 |
| H24 | 0.765 | -3.028 | -1.047 |
| H25 | -0.969 | -3.255 | -0.679 |
| H26 | -2.533 | -1.391 | -0.884 |
| H27 | -3.020 | 0.889 | -1.668 |
| H28 | -0.521 | 3.138 | -2.956 |
| H29 | -2.148 | 2.867 | -2.753 |
| H30 | 1.170 | 1.581 | -2.229 |
| H31 | 1.649 | -0.701 | -1.474 |

CC(C)=CCC(=O)O

0.312 eV higher:
| atom | x (Å) | y (Å) | z (Å) |
| --- | --- | --- | --- |
| C1 | 0.943 | -0.064 | 2.329 |
| C2 | 0.051 | -0.144 | 1.141 |
| C3 | -1.416 | 0.028 | 1.448 |
| C4 | 0.565 | -0.323 | -0.147 |
| C5 | -0.191 | -0.415 | -1.401 |
| C6 | 0.434 | 0.385 | -2.489 |
| O7 | 1.466 | 1.012 | -2.427 |
| O8 | -0.333 | 0.421 | -3.546 |
| H9 | 1.960 | -0.205 | 2.031 |
| H10 | 0.632 | -0.877 | 3.048 |
| H11 | 0.838 | 0.900 | 2.825 |
| H12 | -1.762 | -0.709 | 2.104 |
| H13 | -1.545 | 1.003 | 1.951 |
| H14 | -2.064 | 0.062 | 0.562 |
| H15 | 1.669 | -0.460 | -0.166 |
| H16 | -0.222 | -1.451 | -1.765 |
| H17 | -1.234 | -0.139 | -1.294 |
| H18 | 0.156 | 0.922 | -4.237 |

Relaxed:
| atom | x (Å) | y (Å) | z (Å) |
| --- | --- | --- | --- |
| C1 | 0.939 | -0.071 | 2.329 |
| C2 | 0.047 | -0.126 | 1.124 |
| C3 | -1.411 | 0.062 | 1.424 |
| C4 | 0.562 | -0.329 | -0.091 |
| C5 | -0.189 | -0.421 | -1.379 |
| C6 | 0.438 | 0.404 | -2.473 |
| O7 | 1.485 | 0.992 | -2.413 |
| O8 | -0.327 | 0.398 | -3.587 |
| H9 | 1.984 | -0.204 | 2.059 |
| H10 | 0.665 | -0.846 | 3.049 |
| H11 | 0.833 | 0.887 | 2.841 |
| H12 | -1.763 | -0.733 | 2.085 |
| H13 | -1.566 | 1.003 | 1.956 |
| H14 | -2.041 | 0.065 | 0.540 |
| H15 | 1.637 | -0.440 | -0.179 |
| H16 | -0.209 | -1.449 | -1.752 |
| H17 | -1.230 | -0.118 | -1.291 |
| H18 | 0.147 | 0.926 | -4.241 |